# Geometry, computed (gas phase, Å, at the energy minimum)

17
C6H8O3
H 0.7090 -0.8362 2.8298
C -0.7596 -0.0096 1.3555
C 1.2900 -0.2819 0.7966
H -0.8022 -0.8003 -3.4630
H -1.5288 -0.5121 0.7778
O 2.3952 -0.4872 0.3852
H 0.5331 1.7254 0.9555
H 0.7951 1.5415 -1.4683
H -0.9052 1.7268 -1.1113
C 0.3741 -0.9727 1.8022
O -0.2997 -1.3234 -1.3088
C -0.0549 1.0545 -0.9874
H -1.2185 0.5678 2.1527
O -0.6496 0.0540 -3.0395
C -0.3391 -0.2063 -1.7558
H 0.2206 -2.0306 1.6059
C 0.2406 0.7905 0.4728

Structure: O=C(O)C[C@H]1CCC1=O

11
C4H6O
H -1.8585 -0.7355 0.2899
C 0.9730 0.4988 0.1821
C 0.3810 -0.9060 -0.1117
O -0.9554 1.9973 0.7633
H 1.6004 0.6242 1.0609
H 0.4507 -1.5679 0.7469
H -1.3352 -0.1586 -1.3051
H 1.4690 0.9445 -0.6800
C -1.0364 -0.2912 -0.2656
H 0.7752 -1.4114 -0.9871
C -0.4639 1.0058 0.3065

Structure: O=C1CCC1

14
C5H5F3O
C 0.9170 -0.1832 1.3097
H 0.1713 1.7606 0.4739
F 0.9425 0.5069 -1.7498
F -1.0474 1.2928 -2.0026
C -0.3608 0.2094 -1.6193
H 1.9127 0.0904 0.9636
H -1.7427 -0.4675 -0.1702
C -0.1870 0.8146 0.8669
O 0.4112 -2.3957 0.2340
H 0.9620 -0.4598 2.3600
C 0.2835 -1.2198 0.3905
H -0.9324 1.0005 1.6336
C -0.6944 -0.1813 -0.2088
F -0.6354 -0.7678 -2.4814

Structure: O=C1CC[C@H]1C(F)(F)F